Enthalpies of homolysis, calculated (isolated molecules, 298.15 K, some bonds left out, machine-learned potential, ±0.5 kcal/mol)

NC(N)C(=O)NCCO:

bond: radicals formed, enthalpy of homolysis (kcal/mol)
C-N: [NH2] + N[CH]C(=O)NCCO, 76.9
C-C: [CH2]NC(=O)C(N)N + [CH2]O, 80.5
C-H: N[C](N)C(=O)NCCO + [H], 82.0
C-C: N[CH]N + O=[C]NCCO, 83.2
C-H: NC(N)C(=O)NC[CH]O + [H], 92.6
C-H: NC(N)C(=O)N[CH]CO + [H], 94.1
C-O: [CH2]CNC(=O)C(N)N + [OH], 95.5
C-N: NC(N)[C]=O + [NH]CCO, 99.0
N-H: [NH]C(N)C(=O)NCCO + [H], 99.5
C-N: [NH]C(=O)C(N)N + [CH2]CO, 100.5
O-H: NC(N)C(=O)NCC[O] + [H], 105.8
N-H: NC(N)C(=O)[N]CCO + [H], 109.7

COC=COC(F)(F)F:

C-O: [CH3] + [O]C=COC(F)(F)F, 57.9
C-O: COC=C[O] + F[C](F)F, 71.4
C-H: [CH2]OC=COC(F)(F)F + [H], 97.7
C-O: C[O] + [CH]=COC(F)(F)F, 99.5
C-O: [CH]=COC + [O]C(F)(F)F, 105.9
C-H: CO[C]=COC(F)(F)F + [H], 110.0
C-H: COC=[C]OC(F)(F)F + [H], 111.2
C-F: COC=CO[C](F)F + [F], 127.5

ClCCc1ccc(Cl)cc1:

C-C: [CH2]Cl + [CH2]c1ccc(Cl)cc1, 76.3
C-Cl: [Cl] + [CH2]Cc1ccc(Cl)cc1, 85.2
C-H: ClC[CH]c1ccc(Cl)cc1 + [H], 88.1
C-Cl: ClCCc1cc[c]cc1 + [Cl], 97.0
C-H: Cl[CH]Cc1ccc(Cl)cc1 + [H], 98.1
C-C: [CH2]CCl + Clc1cc[c]cc1, 103.1
C-H: ClCCc1[c]cc(Cl)cc1 + [H], 112.9
C-H: ClCCc1c[c]c(Cl)cc1 + [H], 114.5

NCCCCCCC(=O)O:

C-C: [CH2]N + [CH2]CCCCC(=O)O, 81.2
C-N: [NH2] + [CH2]CCCCCC(=O)O, 85.0
C-C: [CH2]CCCCN + [CH2]C(=O)O, 85.6
C-C: [CH2]CCN + [CH2]CCC(=O)O, 88.4
C-C: [CH2]CN + [CH2]CCCC(=O)O, 88.4
C-C: [CH2]CCCN + [CH2]CC(=O)O, 88.8
C-H: N[CH]CCCCCC(=O)O + [H], 90.4
C-C: [CH2]CCCCCN + O=[C]O, 93.0
C-H: NCCCCC[CH]C(=O)O + [H], 93.5
C-H: NCCC[CH]CCC(=O)O + [H], 96.2
C-H: NCC[CH]CCCC(=O)O + [H], 98.4
N-H: [NH]CCCCCCC(=O)O + [H], 99.2
C-H: NCCCC[CH]CC(=O)O + [H], 99.4
C-H: NC[CH]CCCCC(=O)O + [H], 99.7
O-H: NCCCCCCC([O])=O + [H], 108.8
C-O: NCCCCCC[C]=O + [OH], 108.9

C#CCC=CNCC=C:

C-N: C#CCC=C[NH] + [CH2]C=C, 55.8
C-H: C#C[CH]C=CNCC=C + [H], 74.0
C-H: C#CCC=CN[CH]C=C + [H], 76.8
N-H: C#CCC=C[N]CC=C + [H], 85.6
C-C: C#C[CH2] + [CH]=CNCC=C, 90.5
C-C: C#CCC=CN[CH2] + [CH]=C, 92.3
C-N: [CH]=CCC#C + C=CC[NH], 100.8
C-C: [C]#C + [CH2]C=CNCC=C, 107.5
C-H: C#CCC=[C]NCC=C + [H], 107.6
C-H: C#CCC=CNC[C]=C + [H], 107.8
C-H: [CH]=CCNC=CCC#C + [H], 111.3
C-H: C#CC[C]=CNCC=C + [H], 111.5
C-H: [C]#CCC=CNCC=C + [H], 132.5

CCC1CCC(NC(=O)Nc2nc[nH]c2NC)OC1:

C-N: CCC1CCC(NC(=O)Nc2nc[nH]c2[NH])OC1 + [CH3], 58.9
C-N: CCC1CCC(N[C]=O)OC1 + CNc1[nH]cnc1[NH], 76.5
N-H: CCC1CCC(NC(=O)Nc2nc[nH]c2[N]C)OC1 + [H], 76.7
N-H: CCC1CCC(NC(=O)[N]c2nc[nH]c2NC)OC1 + [H], 80.4
C-C: [CH3] + [CH2]C1CCC(NC(=O)Nc2nc[nH]c2NC)OC1, 88.0
C-C: [CH2]C + CNc1[nH]cnc1NC(=O)NC1CC[CH]CO1, 89.1
C-H: [CH2]Nc1[nH]cnc1NC(=O)NC1CCC(CC)CO1 + [H], 91.4
N-H: CCC1CCC([N]C(=O)Nc2nc[nH]c2NC)OC1 + [H], 94.3
C-H: CCC1CC[C](NC(=O)Nc2nc[nH]c2NC)OC1 + [H], 94.5
C-N: CCC1CCC([NH])OC1 + CNc1[nH]cnc1N[C]=O, 95.3
C-H: CCC1[CH]OC(NC(=O)Nc2nc[nH]c2NC)CC1 + [H], 97.1
C-H: C[CH]C1CCC(NC(=O)Nc2nc[nH]c2NC)OC1 + [H], 98.4
C-H: CC[C]1CCC(NC(=O)Nc2nc[nH]c2NC)OC1 + [H], 98.4
C-H: CCC1[CH]CC(NC(=O)Nc2nc[nH]c2NC)OC1 + [H], 99.3
C-H: CCC1C[CH]C(NC(=O)Nc2nc[nH]c2NC)OC1 + [H], 100.8
C-N: CCC1CCC(NC(=O)Nc2[c][nH]cn2)OC1 + C[NH], 101.4
C-N: CCC1CCC(NC([NH])=O)OC1 + CNc1[c]nc[nH]1, 115.1
C-H: CCC1CCC(NC(=O)Nc2n[c][nH]c2NC)OC1 + [H], 115.5